## Enthalpies of homolysis (computed, gas phase, 298.15 K, from a machine-learned potential, ±0.02 eV)

### OB(O)C1C=C1C1CC1

bond  radicals formed                            enthalpy of homolysis (eV)
B-O   hydroxyl radical ([OH]) + O[B]C1C=C1C1CC1  6.479
C-B   O[B]O + [CH]1C=C1C1CC1                     4.432
C-C   OB(O)C1[C]=C1 + [CH]1CC1                   4.786
O-H   [O]B(O)C1C=C1C1CC1 + hydrogen atom ([H])   4.908
C-H   OB(O)[C]1C=C1C1CC1 + hydrogen atom ([H])   3.863
C-H   OB(O)C1[C]=C1C1CC1 + hydrogen atom ([H])   4.625
C-H   OB(O)C1C=C1[C]1CC1 + hydrogen atom ([H])   4.091
C-H   OB(O)C1C=C1C1[CH]C1 + hydrogen atom ([H])  4.722

### CC(C)(C)CNC(=O)c1cccc(CO)c1

bond  radicals formed                                           enthalpy of homolysis (eV)
C-C   methyl radical ([CH3]) + C[C](C)CNC(=O)c1cccc(CO)c1       3.846
C-C   tert-butyl radical (C[C](C)C) + [CH2]NC(=O)c1cccc(CO)c1   3.520
C-N   [CH2]C(C)(C)C + [NH]C(=O)c1cccc(CO)c1                     4.170
C-N   CC(C)(C)C[NH] + O=[C]c1cccc(CO)c1                         4.186
C-C   CC(C)(C)CN[C]=O + OCc1c[c]ccc1                            4.388
C-C   CC(C)(C)CNC(=O)c1c[c]ccc1 + [CH2]O                        4.311
C-O   [CH2]c1cccc(C(=O)NCC(C)(C)C)c1 + hydroxyl radical ([OH])  3.542
C-H   [CH2]C(C)(C)CNC(=O)c1cccc(CO)c1 + hydrogen atom ([H])     4.463
C-H   CC(C)(C)[CH]NC(=O)c1cccc(CO)c1 + hydrogen atom ([H])      4.081
N-H   CC(C)(C)C[N]C(=O)c1cccc(CO)c1 + hydrogen atom ([H])       4.586
C-H   CC(C)(C)CNC(=O)c1[c]ccc(CO)c1 + hydrogen atom ([H])       4.805
C-H   CC(C)(C)CNC(=O)c1c[c]cc(CO)c1 + hydrogen atom ([H])       4.887
C-H   CC(C)(C)CNC(=O)c1cc[c]c(CO)c1 + hydrogen atom ([H])       4.897
C-H   CC(C)(C)CNC(=O)c1cccc([CH]O)c1 + hydrogen atom ([H])      3.605
O-H   CC(C)(C)CNC(=O)c1cccc(C[O])c1 + hydrogen atom ([H])       4.555
C-H   CC(C)(C)CNC(=O)c1[c]c(CO)ccc1 + hydrogen atom ([H])       4.820

### COC(=O)CCCCC=[N+]=[N-]

bond  radicals formed                                   enthalpy of homolysis (eV)
C-O   methyl radical ([CH3]) + [N-]=[N+]=CCCCCC([O])=O  3.795
C-O   methoxy radical (C[O]) + [N-]=[N+]=CCCCC[C]=O     4.347
C-C   CO[C]=O + [CH2]CCCC=[N+]=[N-]                     4.059
C-C   [CH2]C(=O)OC + [CH2]CCC=[N+]=[N-]                 3.724
C-C   [CH2]CC(=O)OC + [CH2]CC=[N+]=[N-]                 3.892
C-C   [CH2]CCC(=O)OC + [CH2]C=[N+]=[N-]                 3.093
C-C   [CH2]CCCC(=O)OC + [CH]=[N+]=[N-]                  3.721
C-H   [CH2]OC(=O)CCCCC=[N+]=[N-] + hydrogen atom ([H])  4.317
C-H   COC(=O)[CH]CCCC=[N+]=[N-] + hydrogen atom ([H])   4.084
C-H   COC(=O)C[CH]CCC=[N+]=[N-] + hydrogen atom ([H])   4.321
C-H   COC(=O)CC[CH]CC=[N+]=[N-] + hydrogen atom ([H])   4.316
C-H   COC(=O)CCC[CH]C=[N+]=[N-] + hydrogen atom ([H])   3.183
C-H   COC(=O)CCCC[C]=[N+]=[N-] + hydrogen atom ([H])    4.173